Calculated conformers (isolated molecules, atoms numbered as in the SMILES, hydrogens last, ±0.4 kJ/mol):

**COC(=O)CCC(N)=O**

conformer: shape | energy above the lowest (kJ/mol)
1: C1-O2-C3-O4 0°; O2-C3-C5-C6 177°; C3-C5-C6-C7 -78°; C5-C6-C7-N8 86°; C6-C7-N8-H17 -172°; hydrogen bond N8-H···O4 2.12 Å | 0.0
2: C1-O2-C3-O4 1°; O2-C3-C5-C6 176°; C3-C5-C6-C7 -67°; C5-C6-C7-N8 141°; C6-C7-N8-H17 -172° | 1.3
3: C1-O2-C3-O4 0°; O2-C3-C5-C6 180°; C3-C5-C6-C7 180°; C5-C6-C7-N8 -180°; C6-C7-N8-H17 1° | 6.4
4: C1-O2-C3-O4 1°; O2-C3-C5-C6 98°; C3-C5-C6-C7 81°; C5-C6-C7-N8 -21°; C6-C7-N8-H17 -174°; hydrogen bond N8-H···O4 1.96 Å | 7.0

**COC(=O)CCCC(=O)O**

1: C1-O2-C3-O4 -1°; O2-C3-C5-C6 175°; C3-C5-C6-C7 -68°; C5-C6-C7-C8 -178°; C6-C7-C8-O9 1° | 0.0
2: C1-O2-C3-O4 6°; O2-C3-C5-C6 90°; C3-C5-C6-C7 59°; C5-C6-C7-C8 -81°; C6-C7-C8-O9 -17° | 0.4
3: C1-O2-C3-O4 0°; O2-C3-C5-C6 -177°; C3-C5-C6-C7 -178°; C5-C6-C7-C8 -68°; C6-C7-C8-O9 -5° | 0.5
4: C1-O2-C3-O4 0°; O2-C3-C5-C6 -174°; C3-C5-C6-C7 70°; C5-C6-C7-C8 65°; C6-C7-C8-O9 -89° | 1.9
5: C1-O2-C3-O4 0°; O2-C3-C5-C6 105°; C3-C5-C6-C7 57°; C5-C6-C7-C8 58°; C6-C7-C8-O9 90°; hydrogen bond O10-H···O4 1.83 Å | 2.9

**COC(=O)CCCC(C)=O**

1: C1-O2-C3-O4 6°; O2-C3-C5-C6 90°; C3-C5-C6-C7 56°; C5-C6-C7-C8 -81°; C6-C7-C8-C9 156° | 0.0
2: C1-O2-C3-O4 0°; O2-C3-C5-C6 178°; C3-C5-C6-C7 -67°; C5-C6-C7-C8 -68°; C6-C7-C8-C9 176° | 1.7
3: C1-O2-C3-O4 0°; O2-C3-C5-C6 95°; C3-C5-C6-C7 55°; C5-C6-C7-C8 61°; C6-C7-C8-C9 -154° | 3.1
4: C1-O2-C3-O4 -3°; O2-C3-C5-C6 -158°; C3-C5-C6-C7 79°; C5-C6-C7-C8 -59°; C6-C7-C8-C9 -86° | 4.0
5: C1-O2-C3-O4 -1°; O2-C3-C5-C6 176°; C3-C5-C6-C7 -68°; C5-C6-C7-C8 -177°; C6-C7-C8-C9 -175° | 4.2

**COC(=O)CCCF**

1: C1-O2-C3-O4 0°; O2-C3-C5-C6 173°; C3-C5-C6-C7 -70°; C5-C6-C7-F8 -61° | 0.0
2: C1-O2-C3-O4 0°; O2-C3-C5-C6 175°; C3-C5-C6-C7 179°; C5-C6-C7-F8 61° | 2.7
3: C1-O2-C3-O4 1°; O2-C3-C5-C6 -175°; C3-C5-C6-C7 70°; C5-C6-C7-F8 177° | 5.1
4: C1-O2-C3-O4 0°; O2-C3-C5-C6 179°; C3-C5-C6-C7 -180°; C5-C6-C7-F8 -180° | 6.7
5: C1-O2-C3-O4 3°; O2-C3-C5-C6 131°; C3-C5-C6-C7 -76°; C5-C6-C7-F8 59° | 6.9